**Bond dissociation enthalpies of N#CCCOC(=O)OCCCO, computed (gas phase, 298.15 K, from a machine-learned potential, ±0.5 kcal/mol)**

{"bond": "C-C", "radicals_formed": "[C]#N + [CH2]COC(=O)OCCCO", "bond_dissociation_enthalpy_kcal_per_mol": 120.1}
{"bond": "C-C", "radicals_formed": "[CH2]C#N + [CH2]OC(=O)OCCCO", "bond_dissociation_enthalpy_kcal_per_mol": 82.4}
{"bond": "C-O", "radicals_formed": "[CH2]CC#N + [O]C(=O)OCCCO", "bond_dissociation_enthalpy_kcal_per_mol": 90.5}
{"bond": "C-O", "radicals_formed": "N#CCC[O] + O=[C]OCCCO", "bond_dissociation_enthalpy_kcal_per_mol": 102.9}
{"bond": "C-O", "radicals_formed": "N#CCCO[C]=O + [O]CCCO", "bond_dissociation_enthalpy_kcal_per_mol": 105.7}
{"bond": "C-O", "radicals_formed": "N#CCCOC([O])=O + [CH2]CCO", "bond_dissociation_enthalpy_kcal_per_mol": 94.5}
{"bond": "C-C", "radicals_formed": "[CH2]OC(=O)OCCC#N + [CH2]CO", "bond_dissociation_enthalpy_kcal_per_mol": 93.4}
{"bond": "C-C", "radicals_formed": "[CH2]COC(=O)OCCC#N + [CH2]O", "bond_dissociation_enthalpy_kcal_per_mol": 90.2}
{"bond": "C-O", "radicals_formed": "[CH2]CCOC(=O)OCCC#N + hydroxyl radical, [OH]", "bond_dissociation_enthalpy_kcal_per_mol": 97.1}
{"bond": "C-H", "radicals_formed": "N#C[CH]COC(=O)OCCCO + hydrogen atom, [H]", "bond_dissociation_enthalpy_kcal_per_mol": 94.0}
{"bond": "C-H", "radicals_formed": "N#CC[CH]OC(=O)OCCCO + hydrogen atom, [H]", "bond_dissociation_enthalpy_kcal_per_mol": 101.9}
{"bond": "C-H", "radicals_formed": "N#CCCOC(=O)O[CH]CCO + hydrogen atom, [H]", "bond_dissociation_enthalpy_kcal_per_mol": 101.4}
{"bond": "C-H", "radicals_formed": "N#CCCOC(=O)OC[CH]CO + hydrogen atom, [H]", "bond_dissociation_enthalpy_kcal_per_mol": 100.2}
{"bond": "C-H", "radicals_formed": "N#CCCOC(=O)OCC[CH]O + hydrogen atom, [H]", "bond_dissociation_enthalpy_kcal_per_mol": 95.1}
{"bond": "O-H", "radicals_formed": "N#CCCOC(=O)OCCC[O] + hydrogen atom, [H]", "bond_dissociation_enthalpy_kcal_per_mol": 107.3}